## Calculated reaction thermochemistry (gas phase, 298.15 K, ±0.8 kcal/mol)

reaction: type; ΔH (kcal/mol)
C#CCC=CC(OC=C)OC(F)(F)F + BrBr (bromine) = C#CCC=CC(OC(Br)CBr)OC(F)(F)F: addition of bromine to the C=C bond; -28.5
C#CCC=CC(OC=C)OC(F)(F)F + O (water) = C#CCCC(O)C(OC=C)OC(F)(F)F: addition of water to the C=C bond; -12.2
C#CCC=CC(OC=C)OC(F)(F)F + ClCl (chlorine) = C#CC(Cl)C=CC(OC=C)OC(F)(F)F + Cl (hydrogen chloride): chlorination of a saturated carbon; -25.0
C#CCC=CC(OC=C)OC(F)(F)F + [H][H] (hydrogen) = C#CCC=CC(OCC)OC(F)(F)F: hydrogenation of the C=C bond; -30.3
C#CCC=CC(OC=C)OC(F)(F)F + C=CC=C (1,3-butadiene) = C#CCC1CC=CCC1C(OC=C)OC(F)(F)F: Diels-Alder reaction with 1,3-butadiene; -41.6
C#CCC=CC(OC=C)OC(F)(F)F + O (water) = C#CCC=CC(OCCO)OC(F)(F)F: addition of water to the C=C bond; -7.7
C#CCC=CC(OC=C)OC(F)(F)F + [H][H] (hydrogen) = C=CCC=CC(OC=C)OC(F)(F)F: hydrogenation of the C#C bond to C=C; -40.4
C#CCC=CC(OC=C)OC(F)(F)F + Br (hydrogen bromide) = C#CCC(Br)CC(OC=C)OC(F)(F)F: addition of hydrogen bromide to the C=C bond; -20.1
CCc1cccnc1CC + ClCl (chlorine) = CCc1ncccc1CCCl + Cl (hydrogen chloride): chlorination of a saturated carbon; -28.7
CCc1cccnc1CC + ClCl (chlorine) = CCc1cc(Cl)cnc1CC + Cl (hydrogen chloride): chlorination of the aromatic ring; -28.9
CCc1cccnc1CC + O[N+](=O)[O-] (nitric acid) = CCc1nccc([N+](=O)[O-])c1CC + O (water): nitration of the aromatic ring with nitric acid; -26.7
CCc1cccnc1CC + ClCl (chlorine) = CCc1cccnc1CCCl + Cl (hydrogen chloride): chlorination of a saturated carbon; -29.4
CCc1cccnc1CC + O[N+](=O)[O-] (nitric acid) = CCc1ccc([N+](=O)[O-])nc1CC + O (water): nitration of the aromatic ring with nitric acid; -30.0
CCc1cccnc1CC + ClCl (chlorine) = CCc1nccc(Cl)c1CC + Cl (hydrogen chloride): chlorination of the aromatic ring; -29.9
CCc1cccnc1CC + C (methane) = CC (ethane) + CCc1ncccc1C: exchange of groups with methane; 2.3
O=C=C(CCF)OC(F)(F)F + ClCl (chlorine) = O=C=C(OC(F)(F)F)C(Cl)CF + Cl (hydrogen chloride): chlorination of a saturated carbon; -26.5
O=C=C(CCF)OC(F)(F)F + C (methane) = CCC(=C=O)OC(F)(F)F + CF (fluoromethane): exchange of groups with methane; 5.1
O=C=C(CCF)OC(F)(F)F + C (methane) = CC(=C=O)OC(F)(F)F + CCF: exchange of groups with methane; 1.6
O=C=C(CCF)OC(F)(F)F + ClCl (chlorine) = O=C=C(CC(F)Cl)OC(F)(F)F + Cl (hydrogen chloride): chlorination of a saturated carbon; -29.9
OCC=COCB(O)O + Br (hydrogen bromide) = OCC(Br)COCB(O)O: addition of hydrogen bromide to the C=C bond; -14.4
OCC=COCB(O)O + O (water) = OCCC(O)OCB(O)O: addition of water to the C=C bond; -16.0
OCC=COCB(O)O + C=CC=C (1,3-butadiene) = OCC1CC=CCC1OCB(O)O: Diels-Alder reaction with 1,3-butadiene; -38.0
OCC=COCB(O)O + O (water) = OCC(O)COCB(O)O: addition of water to the C=C bond; -8.9
OCC=COCB(O)O + [H][H] (hydrogen) = OCCCOCB(O)O: hydrogenation of the C=C bond; -25.3
OCC=COCB(O)O + ClCl (chlorine) = OCC=COC(Cl)B(O)O + Cl (hydrogen chloride): chlorination of a saturated carbon; -27.9
OCC=COCB(O)O = O=CC=COCB(O)O + [H][H] (hydrogen): loss of hydrogen from the alcohol; 12.1
OCC=COCB(O)O + BrBr (bromine) = OCC(Br)C(Br)OCB(O)O: addition of bromine to the C=C bond; -29.2
CS(=O)(=O)Oc1ccc(Br)cc1 + Cl (hydrogen chloride) = CS(=O)(=O)Oc1ccc(Cl)cc1 + Br (hydrogen bromide): exchange of bromine for chlorine; 1.0
CS(=O)(=O)Oc1ccc(Br)cc1 + O[N+](=O)[O-] (nitric acid) = CS(=O)(=O)Oc1ccc(Br)cc1[N+](=O)[O-] + O (water): nitration of the aromatic ring with nitric acid; -23.7
CS(=O)(=O)Oc1ccc(Br)cc1 + ClCl (chlorine) = CS(=O)(=O)Oc1ccc(Br)cc1Cl + Cl (hydrogen chloride): chlorination of the aromatic ring; -27.2
CS(=O)(=O)Oc1ccc(Br)cc1 + O (water) = CS(=O)(=O)O + Oc1ccc(Br)cc1: hydrolysis of the sulfonate or sulfate; -0.9
CS(=O)(=O)Oc1ccc(Br)cc1 + O[N+](=O)[O-] (nitric acid) = CS(=O)(=O)Oc1ccc(Br)c([N+](=O)[O-])c1 + O (water): nitration of the aromatic ring with nitric acid; -22.1
CS(=O)(=O)Oc1ccc(Br)cc1 + ClCl (chlorine) = O=S(=O)(CCl)Oc1ccc(Br)cc1 + Cl (hydrogen chloride): chlorination of a saturated carbon; -21.9
CS(=O)(=O)Oc1ccc(Br)cc1 + ClCl (chlorine) = CS(=O)(=O)Oc1ccc(Br)c(Cl)c1 + Cl (hydrogen chloride): chlorination of the aromatic ring; -26.6
COc1ccc2cc(C(N)=O)oc2c1 + O[N+](=O)[O-] (nitric acid) = COc1cc([N+](=O)[O-])c2cc(C(N)=O)oc2c1 + O (water): nitration of the aromatic ring with nitric acid; -28.7
COc1ccc2cc(C(N)=O)oc2c1 + ClCl (chlorine) = NC(=O)c1cc2ccc(OCCl)cc2o1 + Cl (hydrogen chloride): chlorination of a saturated carbon; -29.8
COc1ccc2cc(C(N)=O)oc2c1 + C (methane) = COc1ccc2cc(C)oc2c1 + NC=O (formamide): exchange of groups with methane; 7.5
COc1ccc2cc(C(N)=O)oc2c1 + O (water) = COc1ccc2cc(C(=O)O)oc2c1 + N (ammonia): hydrolysis of the C(=O)-N bond; 3.5
COc1ccc2cc(C(N)=O)oc2c1 + ClCl (chlorine) = COc1cc2oc(C(N)=O)cc2cc1Cl + Cl (hydrogen chloride): chlorination of the aromatic ring; -26.7
COc1ccc2cc(C(N)=O)oc2c1 + ClCl (chlorine) = COc1ccc2cc(C(N)=O)oc2c1Cl + Cl (hydrogen chloride): chlorination of the aromatic ring; -25.4
COc1ccc2cc(C(N)=O)oc2c1 + O[N+](=O)[O-] (nitric acid) = COc1cc2oc(C(N)=O)cc2cc1[N+](=O)[O-] + O (water): nitration of the aromatic ring with nitric acid; -23.8
OCC(O)C(O)Cc1ccco1 + O[N+](=O)[O-] (nitric acid) = O=[N+]([O-])c1ccc(CC(O)C(O)CO)o1 + O (water): nitration of the aromatic ring with nitric acid; -24.7
OCC(O)C(O)Cc1ccco1 + ClCl (chlorine) = OCC(O)C(O)C(Cl)c1ccco1 + Cl (hydrogen chloride): chlorination of a saturated carbon; -26.3
OCC(O)C(O)Cc1ccco1 = O=C(Cc1ccco1)C(O)CO + [H][H] (hydrogen): loss of hydrogen from the alcohol; 15.4
OCC(O)C(O)Cc1ccco1 + C (methane) = CCO (ethanol) + OCC(O)Cc1ccco1: exchange of groups with methane; 7.9
OCC(O)C(O)Cc1ccco1 + C (methane) = CC(O)CO + OCCc1ccco1 (2-(2-hydroxyethyl)furan): exchange of groups with methane; 7.8
OCC(O)C(O)Cc1ccco1 = OC=CC(O)Cc1ccco1 + O (water): loss of water; 7.6
OCC(O)C(O)Cc1ccco1 + ClCl (chlorine) = OCC(O)C(O)Cc1ccc(Cl)o1 + Cl (hydrogen chloride): chlorination of the aromatic ring; -25.4
OCC(O)C(O)Cc1ccco1 + ClCl (chlorine) = OCC(O)C(O)(Cl)Cc1ccco1 + Cl (hydrogen chloride): chlorination of a saturated carbon; -33.8
C#Cc1cscc1S(C)(=O)=O + C (methane) = C#C (acetylene) + Cc1cscc1S(C)(=O)=O: exchange of groups with methane; 6.0
C#Cc1cscc1S(C)(=O)=O + ClCl (chlorine) = C#Cc1c(S(C)(=O)=O)csc1Cl + Cl (hydrogen chloride): chlorination of the aromatic ring; -24.6
C#Cc1cscc1S(C)(=O)=O + O[N+](=O)[O-] (nitric acid) = C#Cc1c(S(C)(=O)=O)csc1[N+](=O)[O-] + O (water): nitration of the aromatic ring with nitric acid; -21.6
C#Cc1cscc1S(C)(=O)=O + ClCl (chlorine) = C#Cc1csc(Cl)c1S(C)(=O)=O + Cl (hydrogen chloride): chlorination of the aromatic ring; -19.9
C#Cc1cscc1S(C)(=O)=O + O[N+](=O)[O-] (nitric acid) = C#Cc1csc([N+](=O)[O-])c1S(C)(=O)=O + O (water): nitration of the aromatic ring with nitric acid; -15.7
C#Cc1cscc1S(C)(=O)=O + ClCl (chlorine) = C#Cc1cscc1S(=O)(=O)CCl + Cl (hydrogen chloride): chlorination of a saturated carbon; -23.2
C#Cc1cscc1S(C)(=O)=O + [H][H] (hydrogen) = C=Cc1cscc1S(C)(=O)=O: hydrogenation of the C#C bond to C=C; -42.2
COc1cccc(NC(=O)CC#N)c1 + O[N+](=O)[O-] (nitric acid) = COc1ccc([N+](=O)[O-])c(NC(=O)CC#N)c1 + O (water): nitration of the aromatic ring with nitric acid; -29.9
COc1cccc(NC(=O)CC#N)c1 + O[N+](=O)[O-] (nitric acid) = COc1cc(NC(=O)CC#N)cc([N+](=O)[O-])c1 + O (water): nitration of the aromatic ring with nitric acid; -29.4
COc1cccc(NC(=O)CC#N)c1 + O (water) = COc1cccc(NC(=O)CC(N)=O)c1: addition of water to the C≡N bond; -20.8
COc1cccc(NC(=O)CC#N)c1 + ClCl (chlorine) = N#CCC(=O)Nc1cccc(OCCl)c1 + Cl (hydrogen chloride): chlorination of a saturated carbon; -29.3
COc1cccc(NC(=O)CC#N)c1 + O (water) = COc1cccc(N)c1 + N#CCC(=O)O: hydrolysis of the C(=O)-N bond; 6.1
COc1cccc(NC(=O)CC#N)c1 + C (methane) = CCC#N + COc1cccc(NC=O)c1: exchange of groups with methane; 6.7
COc1cccc(NC(=O)CC#N)c1 + ClCl (chlorine) = COc1cc(Cl)cc(NC(=O)CC#N)c1 + Cl (hydrogen chloride): chlorination of the aromatic ring; -28.8
COc1cccc(NC(=O)CC#N)c1 + ClCl (chlorine) = COc1cccc(NC(=O)C(Cl)C#N)c1 + Cl (hydrogen chloride): chlorination of a saturated carbon; -19.8
N#CCOC(=O)c1cccc(C#N)c1 + ClCl (chlorine) = N#CCOC(=O)c1cc(Cl)cc(C#N)c1 + Cl (hydrogen chloride): chlorination of the aromatic ring; -27.3
N#CCOC(=O)c1cccc(C#N)c1 + C (methane) = CC#N (acetonitrile) + COC(=O)c1cccc(C#N)c1: exchange of groups with methane; -3.8
N#CCOC(=O)c1cccc(C#N)c1 + O[N+](=O)[O-] (nitric acid) = N#CCOC(=O)c1cc(C#N)cc([N+](=O)[O-])c1 + O (water): nitration of the aromatic ring with nitric acid; -26.0
N#CCOC(=O)c1cccc(C#N)c1 + O (water) = N#Cc1cccc(C(=O)OCC(N)=O)c1: addition of water to the C≡N bond; -22.1
N#CCOC(=O)c1cccc(C#N)c1 + O (water) = N#CCO + N#Cc1cccc(C(=O)O)c1: hydrolysis of the C(=O)-O bond; 1.8
N#CCOC(=O)c1cccc(C#N)c1 + ClCl (chlorine) = N#Cc1cccc(C(=O)OC(Cl)C#N)c1 + Cl (hydrogen chloride): chlorination of a saturated carbon; -22.6
N#CCOC(=O)c1cccc(C#N)c1 + ClCl (chlorine) = N#CCOC(=O)c1ccc(Cl)c(C#N)c1 + Cl (hydrogen chloride): chlorination of the aromatic ring; -27.1
N#CCOC(=O)c1cccc(C#N)c1 + O[N+](=O)[O-] (nitric acid) = N#CCOC(=O)c1cc(C#N)ccc1[N+](=O)[O-] + O (water): nitration of the aromatic ring with nitric acid; -20.1
NCc1ccc(S)[nH]1 + O[N+](=O)[O-] (nitric acid) = NCc1[nH]c(S)cc1[N+](=O)[O-] + O (water): nitration of the aromatic ring with nitric acid; -32.2
NCc1ccc(S)[nH]1 + C (methane) = CN (methylamine) + Cc1ccc(S)[nH]1: exchange of groups with methane; 5.5
NCc1ccc(S)[nH]1 + ClCl (chlorine) = NCc1[nH]c(S)cc1Cl + Cl (hydrogen chloride): chlorination of the aromatic ring; -27.9
NCc1ccc(S)[nH]1 + ClCl (chlorine) = NC(Cl)c1ccc(S)[nH]1 + Cl (hydrogen chloride): chlorination of a saturated carbon; -33.4
NCc1ccc(S)[nH]1 + O[N+](=O)[O-] (nitric acid) = NCc1cc([N+](=O)[O-])c(S)[nH]1 + O (water): nitration of the aromatic ring with nitric acid; -31.4
NCc1ccc(S)[nH]1 + ClCl (chlorine) = NCc1cc(Cl)c(S)[nH]1 + Cl (hydrogen chloride): chlorination of the aromatic ring; -27.4
NC(=O)CCc1cccc(Br)c1 + C (methane) = CCCc1cccc(Br)c1 + NC=O (formamide): exchange of groups with methane; 9.4
NC(=O)CCc1cccc(Br)c1 + Cl (hydrogen chloride) = NC(=O)CCc1cccc(Cl)c1 + Br (hydrogen bromide): exchange of bromine for chlorine; 1.1
NC(=O)CCc1cccc(Br)c1 + O[N+](=O)[O-] (nitric acid) = NC(=O)CCc1cc(Br)cc([N+](=O)[O-])c1 + O (water): nitration of the aromatic ring with nitric acid; -29.6
NC(=O)CCc1cccc(Br)c1 + ClCl (chlorine) = NC(=O)CCc1cc(Br)ccc1Cl + Cl (hydrogen chloride): chlorination of the aromatic ring; -29.6
NC(=O)CCc1cccc(Br)c1 + ClCl (chlorine) = NC(=O)CCc1ccc(Cl)c(Br)c1 + Cl (hydrogen chloride): chlorination of the aromatic ring; -27.4
NC(=O)CCc1cccc(Br)c1 + O[N+](=O)[O-] (nitric acid) = NC(=O)CCc1cccc(Br)c1[N+](=O)[O-] + O (water): nitration of the aromatic ring with nitric acid; -24.9
NC(=O)CCc1cccc(Br)c1 + ClCl (chlorine) = NC(=O)CC(Cl)c1cccc(Br)c1 + Cl (hydrogen chloride): chlorination of a saturated carbon; -28.8
NC(=O)CCc1cccc(Br)c1 + ClCl (chlorine) = NC(=O)C(Cl)Cc1cccc(Br)c1 + Cl (hydrogen chloride): chlorination of a saturated carbon; -29.4